## Bonds broken and formed (calculated, isolated molecules, 298.15 K, bond dissociation enthalpies in kJ/mol, ±2 kJ/mol)

O=[N+]([O-])COCCc1ccccc1 + C -> CC[N+](=O)[O-] + OCCc1ccccc1; broken C-O in O=[N+]([O-])COCCc1ccccc1 365.1, C-H in C 438.0; formed C-C in CC[N+](=O)[O-] 381.0, O-H in OCCc1ccccc1 443.0; ΔH 803.1 - 824.0 = -20.9 kJ/mol